Enthalpies of isomers of C9H10O2 (computed, isolated molecules, 298.15 K, machine-learned potential, ±0.5 kcal/mol)

isomer,ΔH relative to the lowest isomer listed (kcal/mol)
CC(=O)Oc1ccc(C)cc1,0.0
CC(=O)[C@@H](O)c1ccccc1,8.4
COc1ccc(CC=O)cc1,24.9
O[C@@H](c1ccccc1)[C@H]1CO1,38.1
C=CCO/C=C/c1ccco1,59.1